Calculated effects of one substituent (isolated molecules, 298.15 K, ±3 kJ/mol)

Bond dissociation enthalpy:

| substituent | molecule | product | bond dissociation enthalpy (kJ/mol) |
| --- | --- | --- | --- |
| H | Nc1ccc(C(N)C(=O)O)cc1 | N[C](C(=O)O)c1ccc(N)cc1 + [H] | 306 |
| methyl | CNC(C(=O)O)c1ccc(N)cc1 | CN[C](C(=O)O)c1ccc(N)cc1 + [H] | 316 |
| phenyl | Nc1ccc(C(Nc2ccccc2)C(=O)O)cc1 | Nc1ccc([C](Nc2ccccc2)C(=O)O)cc1 + [H] | 318 |
| cyclopropyl | Nc1ccc(C(NC2CC2)C(=O)O)cc1 | Nc1ccc([C](NC2CC2)C(=O)O)cc1 + [H] | 319 |
| acetamido | CC(=O)NNC(C(=O)O)c1ccc(N)cc1 | CC(=O)NN[C](C(=O)O)c1ccc(N)cc1 + [H] | 330 |
| chloromethyl | Nc1ccc(C(NCCl)C(=O)O)cc1 | Nc1ccc([C](NCCl)C(=O)O)cc1 + [H] | 332 |
| trifluoromethoxy | Nc1ccc(C(NOC(F)(F)F)C(=O)O)cc1 | Nc1ccc([C](NOC(F)(F)F)C(=O)O)cc1 + [H] | 340 |

Hydrogenation of the C=C bond with [H][H]:

| substituent | molecule | product | reaction enthalpy (kJ/mol) |
| --- | --- | --- | --- |
| dimethylphosphino | C=CC(OC(=O)CP(C)C)SC | CCC(OC(=O)CP(C)C)SC | -137 |
| H | C=CC(OC(C)=O)SC | CCC(OC(C)=O)SC | -132 |
| cyano | C=CC(OC(=O)CC#N)SC | CCC(OC(=O)CC#N)SC | -130 |
| isopropyl | C=CC(OC(=O)CC(C)C)SC | CCC(OC(=O)CC(C)C)SC | -130 |
| methylthio | C=CC(OC(=O)CSC)SC | CCC(OC(=O)CSC)SC | -125 |
| 4-methoxyphenyl | C=CC(OC(=O)Cc1ccc(OC)cc1)SC | CCC(OC(=O)Cc1ccc(OC)cc1)SC | -124 |